A relaxed molecule: calculated positions (Å); atoms in no particular order

28
C10H17N
H -1.893 1.945 0.216
C 0.772 -2.122 -1.609
H -3.057 1.594 1.607
H 0.577 -2.744 -0.737
H -3.340 -0.561 2.472
H 0.558 2.544 1.849
C 0.833 1.559 1.503
C -2.310 1.234 0.914
H 2.622 2.308 0.410
H -0.119 -2.131 -2.251
H -1.823 -1.474 2.525
C 1.751 -0.033 -2.280
C -2.572 -1.035 1.863
C 0.232 -0.087 -0.397
H 2.597 -0.593 -2.675
C 0.691 1.266 0.037
H 1.600 -2.557 -2.164
H 0.357 2.095 -0.575
C 2.059 1.418 0.648
C -0.938 -0.633 0.009
N 1.149 -0.790 -1.195
H 1.041 0.147 -3.099
H 2.643 0.516 0.753
C -1.935 -0.052 0.919
H 2.113 0.924 -1.916
H 0.598 0.754 2.182
H -1.175 -1.637 -0.317
H -3.029 -1.857 1.309

Bonds of each atom but hydrogen, with their lengths:
C2: H4 1.089, H10 1.098, H17 1.088, N21 1.445
C7: H6 1.080, C16 1.502, C19 1.501, H26 1.079
C8: H1 1.080, H3 1.081, C24 1.340
C12: H15 1.089, N21 1.454, H22 1.099, H25 1.086
C13: H5 1.089, H11 1.092, C24 1.504, H28 1.092
C14: C16 1.493, C20 1.353, N21 1.404
C16: C7 1.502, C14 1.493, H18 1.083, C19 1.506
C19: C7 1.501, H9 1.080, C16 1.506, H23 1.080
C20: C14 1.353, C24 1.470, H27 1.082
N21: C2 1.445, C12 1.454, C14 1.404
C24: C8 1.340, C13 1.504, C20 1.470

Double bonds: C8=C24, C14=C20

SMILES: C=C(C)/C=C(\C1CC1)N(C)C

Atoms in the order of the SMILES: C8, C24, C13, C20, C14, C16, C7, C19, N21, C2, C12